**Heats of reaction, calculated (gas phase, 298.15 K, machine-learned potential, ±0.04 eV)**

reaction: type; reaction enthalpy (eV)
CN(C)c1cccc(C=COC(F)(F)F)c1 + Cl → CN(C)c1cccc(C(Cl)COC(F)(F)F)c1: addition of hydrogen chloride to the C=C bond; -0.516
CN(C)c1cccc(C=COC(F)(F)F)c1 + C → C=COC(F)(F)F + Cc1cccc(N(C)C)c1: exchange of groups with methane; 0.285
CC(=O)Oc1cccc(C(=O)NCBr)c1 + ClCl → CC(=O)Oc1cccc(C(=O)NCBr)c1Cl + Cl: chlorination of the aromatic ring; -1.096
CC(=O)Oc1cccc(C(=O)NCBr)c1 + O → CC(=O)O + O=C(NCBr)c1cccc(O)c1: hydrolysis of the C(=O)-O bond; -0.093
CC(C)N1CCC(CN)CC1 + ClCl → CC(CCl)N1CCC(CN)CC1 + Cl: chlorination of a saturated carbon; -1.241
CC(C)N1CCC(CN)CC1 + C → CC + CCN1CCC(CN)CC1: exchange of groups with methane; 0.149